Calculated conformers (isolated molecules, atoms numbered as in the SMILES, hydrogens last, ±0.1 kcal/mol)

Cc1cnc(C[C@]2(/C=C/S)[C@H](Cl)CSC[C@]2(/C=N/O)CCO)cn1:

conformer: shape | relative energy (kcal/mol)
- 1: N4-C5-C6-C7 72°; C5-C6-C7-C8 45°; C6-C7-C8-C9 -85°; C8-C9-S10-H33 -2°; C15-C16-C17-N18 -2°; C6 on C7 equatorial; C8 on C7 axial; Cl12 on C11 axial; C17 on C16 equatorial; C20 on C16 axial | 0.00
- 2: N4-C5-C6-C7 70°; C5-C6-C7-C8 47°; C6-C7-C8-C9 -83°; C8-C9-S10-H33 152°; C15-C16-C17-N18 6°; C6 on C7 equatorial; C8 on C7 axial; Cl12 on C11 axial; C17 on C16 equatorial; C20 on C16 axial | 1.29
- 3: N4-C5-C6-C7 -82°; C5-C6-C7-C8 59°; C6-C7-C8-C9 27°; C8-C9-S10-H33 156°; C15-C16-C17-N18 152°; C6 on C7 axial; C8 on C7 equatorial; Cl12 on C11 equatorial; C17 on C16 axial; C20 on C16 equatorial | 3.95
- 4: N4-C5-C6-C7 -104°; C5-C6-C7-C8 -47°; C6-C7-C8-C9 -74°; C8-C9-S10-H33 156°; C15-C16-C17-N18 9°; C6 on C7 equatorial; C8 on C7 axial; Cl12 on C11 axial; C17 on C16 equatorial; C20 on C16 axial | 5.05
- 5: N4-C5-C6-C7 101°; C5-C6-C7-C8 73°; C6-C7-C8-C9 31°; C8-C9-S10-H33 -177°; C15-C16-C17-N18 137°; C6 on C7 axial; C8 on C7 equatorial; Cl12 on C11 equatorial; C17 on C16 axial; C20 on C16 equatorial | 5.34

Cc1cnc(C[C@]2(/C=C/S)[C@H](Cl)CSC[C@@]2(/C=N\O)CCO)cn1:

- 1: N4-C5-C6-C7 82°; C5-C6-C7-C8 178°; C6-C7-C8-C9 -122°; C8-C9-S10-H33 2°; C15-C16-C17-N18 145°; C6 on C7 axial; C8 on C7 equatorial; Cl12 on C11 equatorial; C17 on C16 equatorial; C20 on C16 axial; hydrogen bond O22-H···O19 2.10 Å | 0.00
- 2: N4-C5-C6-C7 -50°; C5-C6-C7-C8 84°; C6-C7-C8-C9 -10°; C8-C9-S10-H33 156°; C15-C16-C17-N18 147°; C6 on C7 equatorial; C8 on C7 axial; Cl12 on C11 axial; C17 on C16 axial; C20 on C16 equatorial | 1.33
- 3: N4-C5-C6-C7 -71°; C5-C6-C7-C8 51°; C6-C7-C8-C9 -141°; C8-C9-S10-H33 -2°; C15-C16-C17-N18 -23°; C6 on C7 axial; C8 on C7 equatorial; Cl12 on C11 equatorial; C17 on C16 equatorial; C20 on C16 axial | 1.51
- 4: N4-C5-C6-C7 -55°; C5-C6-C7-C8 87°; C6-C7-C8-C9 -15°; C8-C9-S10-H33 -2°; C15-C16-C17-N18 145°; C6 on C7 equatorial; C8 on C7 axial; Cl12 on C11 axial; C17 on C16 axial; C20 on C16 equatorial | 1.63

C#CCc1cccc(Cc2ccccc2)c1:

- 1: C2-C3-C4-C5 14°; C7-C8-C9-C10 136°; C8-C9-C10-C11 -61° | 0.00
- 2: C2-C3-C4-C5 25°; C7-C8-C9-C10 116°; C8-C9-C10-C11 113° | 0.12
- 3: C2-C3-C4-C5 115°; C7-C8-C9-C10 56°; C8-C9-C10-C11 62° | 0.43
- 4: C2-C3-C4-C5 -94°; C7-C8-C9-C10 -126°; C8-C9-C10-C11 -117° | 0.44
- 5: C2-C3-C4-C5 -50°; C7-C8-C9-C10 -67°; C8-C9-C10-C11 142° | 0.47